Calculated geometry (isolated molecules, Å, at the energy minimum)

27
C7H15N3O2
H 2.767 1.914 0.833
C -0.256 1.005 -0.406
O -1.336 2.190 1.372
C -0.797 0.485 -1.737
C -1.329 1.207 0.652
H 2.147 -0.399 1.690
H 0.025 -3.677 -0.896
N -2.237 0.203 0.781
H -1.661 1.057 -2.071
H 1.680 0.150 -0.648
H -3.005 0.366 1.408
H 0.643 -1.582 -2.008
H 0.176 1.992 -0.571
N 0.435 -1.353 0.017
H 1.224 2.517 1.462
N -0.701 -3.018 -1.141
H 2.441 1.888 2.563
C 0.860 0.044 0.071
H -2.316 -0.497 0.060
C 1.396 0.357 1.459
C -0.140 -1.704 -1.243
O -1.226 -0.866 -1.640
H -0.012 0.567 -2.498
H 0.589 0.236 2.188
C 1.989 1.753 1.582
H -0.248 -1.544 0.744
H -1.107 -3.293 -2.024
SMILES: CC[C@H]1N[C@@H](N)OC[C@H]1C(N)=O

37
C10H17N5O4S
H 1.076 1.295 4.680
O 1.445 1.679 0.392
H -2.687 1.206 0.173
N -0.037 -1.357 -4.710
N 0.122 -0.565 2.058
H -0.324 -1.409 2.395
H 0.451 -1.648 0.304
O 2.055 -0.108 -1.228
O -1.848 0.778 1.965
C -1.694 1.033 0.583
C 0.476 0.405 4.868
H -1.406 -0.461 4.230
H 3.229 -1.118 0.806
H 0.035 1.472 2.368
N -0.363 0.771 -4.194
C 0.183 -0.646 -5.857
H 0.460 -1.116 -6.782
H 0.264 0.365 5.934
C -0.641 -0.908 -2.370
H -1.078 1.925 0.426
N -0.910 0.098 -1.511
C -1.067 -0.171 -0.105
H -1.434 1.284 4.376
C -0.581 0.593 2.578
C 0.228 -0.625 0.608
C -0.815 0.444 4.064
O -0.636 -2.093 -2.062
C -0.359 -0.466 -3.745
N 2.887 -0.207 1.075
H 0.030 -2.348 -4.559
H 2.619 -0.162 2.050
S 1.692 0.304 0.088
H 1.077 -0.466 4.611
C -0.024 0.667 -5.517
H -1.753 -1.013 -0.001
H 0.053 1.534 -6.150
H -0.725 1.034 -1.841
SMILES: CC[C@H]1N[C@H](S(N)(=O)=O)[C@H](NC(=O)c2ncc[nH]2)CO1

37
C10H17N5O4S
N -0.152 -1.044 -1.023
N 0.777 -0.307 -3.595
H -1.253 -2.145 0.357
H 3.965 2.197 2.521
H -2.303 1.725 2.900
H -0.822 -0.097 -6.483
H 0.802 -0.784 -1.226
H 0.462 -1.923 2.153
C -1.052 -0.967 -2.020
O -2.254 -1.161 -1.890
C 3.284 1.348 2.514
H 1.505 2.559 2.321
C -0.543 -1.318 0.345
H 0.777 0.232 2.842
N -2.953 0.965 2.754
C -0.475 -0.615 -3.332
H -3.689 1.188 2.099
C 0.988 0.570 1.825
H 3.772 0.520 2.004
H -2.240 -0.768 -4.435
O -1.307 -0.716 3.469
C 1.978 1.711 1.825
C 0.717 -1.645 1.129
C 0.801 -0.049 -4.942
C -1.207 -0.057 0.929
H 1.257 -2.461 0.653
N -0.269 1.009 1.239
C -0.451 -0.206 -5.482
N -1.254 -0.567 -4.436
H -1.941 0.300 0.206
H 2.165 1.999 0.787
H -0.078 1.534 0.394
H 1.708 0.233 -5.446
H 3.106 1.051 3.547
O 1.577 -0.516 1.114
S -2.197 -0.433 2.388
O -3.202 -1.362 1.992
SMILES: CC[C@H]1N[C@H](S(N)(=O)=O)[C@@H](NC(=O)c2ncc[nH]2)CO1

37
C10H17N5O4S
H 0.649 -0.133 2.411
N -3.354 0.109 -0.594
H -3.996 0.714 -0.104
C 1.740 -0.557 -0.602
C 0.899 3.884 4.196
H -0.687 0.807 -0.783
N 0.897 1.649 3.923
H 0.790 4.219 2.079
N -0.802 -1.078 -1.689
H 0.868 -3.728 -2.705
C 0.411 -0.998 -2.475
O -2.378 -1.907 0.554
H 1.280 -1.760 -4.240
H 1.911 0.478 -0.915
H 0.153 -3.945 -4.302
N 0.748 0.252 1.485
C 0.936 2.670 4.836
O 1.554 -1.393 -1.725
O -2.220 0.359 1.571
O 0.734 2.268 0.400
H 0.909 4.893 4.565
H -0.457 -1.499 -4.341
C 0.526 -0.600 0.334
H -3.798 -0.595 -1.162
H -0.871 -3.524 -2.944
C 0.339 -1.881 -3.703
H 0.534 0.051 -2.767
H 2.618 -0.918 -0.071
C 0.109 -3.354 -3.389
C 0.838 2.244 2.750
H 0.987 2.481 5.893
N 0.839 3.591 2.863
H -0.944 -2.041 -1.397
H 0.408 -1.620 0.702
C 0.766 1.598 1.427
S -2.223 -0.489 0.422
C -0.714 -0.245 -0.502
SMILES: CC[C@H]1N[C@@H](S(N)(=O)=O)[C@H](NC(=O)c2ncc[nH]2)CO1

37
C10H17N5O4S
H 3.266 -0.129 2.516
C 4.659 -0.445 0.897
C -2.246 1.465 -1.803
H 0.976 -0.729 2.502
H 4.684 -0.377 -0.188
N -2.170 2.327 -0.808
H -4.175 3.717 -3.039
C 3.283 -0.069 1.425
C 2.196 -0.970 0.889
C -1.623 0.127 -1.848
H -0.000 -2.550 1.257
H -3.263 1.377 -3.620
H -0.947 -2.098 -0.907
O 2.114 -0.791 -0.503
C -2.960 3.383 -1.191
H -0.406 0.732 -0.337
H 4.920 -1.465 1.180
H 2.444 -2.029 1.083
C -3.512 3.140 -2.421
H 5.420 0.219 1.301
N -1.940 0.492 1.863
N -0.698 -0.061 -0.885
H 1.168 -1.480 -2.153
C -0.232 -1.375 -0.517
S -1.675 -1.104 1.880
N 0.909 -0.627 1.495
C -0.148 -1.491 1.001
H 1.426 -2.704 -0.886
O -1.376 -1.433 3.239
H -3.090 4.247 -0.565
H -1.273 1.015 2.410
O -1.970 -0.707 -2.670
N -3.046 1.909 -2.795
H 3.025 0.954 1.151
H -2.167 0.922 0.973
C 1.155 -1.659 -1.081
O -2.729 -1.731 1.155
SMILES: CC[C@H]1N[C@@H](S(N)(=O)=O)[C@@H](NC(=O)c2ncc[nH]2)CO1

47
C14H23F4N2O2PS
H -1.797 -1.486 -3.512
C 3.175 1.551 -0.298
H 3.109 2.602 2.529
F -2.493 -2.430 -1.259
H -2.332 -0.853 0.784
H 1.738 1.711 3.176
S 0.530 -0.986 -3.416
C -1.414 1.735 1.171
C -3.237 0.391 -1.641
H 0.231 0.977 -1.376
H -1.793 3.528 2.315
H -1.403 2.122 3.302
O 2.513 -1.300 0.647
H 1.467 -1.812 -1.350
C -0.968 -1.978 -3.011
C -1.090 -0.593 -0.828
H 0.193 -1.903 2.533
C 1.533 -0.867 1.225
C 1.259 -0.831 -1.765
C 2.488 1.718 2.386
H -0.997 -3.412 -4.447
H 1.117 -0.633 3.333
H -2.483 1.517 1.119
H -0.647 0.116 2.322
H 3.635 0.584 -0.096
O -1.906 0.425 -1.541
F -3.658 1.632 -1.869
H -0.526 -2.623 -1.010
P 1.695 1.873 0.731
H -1.159 2.250 0.245
C -1.166 2.640 2.370
F -3.864 -0.047 -0.539
F -3.674 -0.362 -2.654
H 1.926 -2.145 2.864
C -1.221 -1.947 -1.512
C -0.690 0.382 1.266
N -0.928 -3.356 -3.441
H -0.132 2.976 2.420
H -0.047 -3.782 -3.182
H 3.121 0.835 2.475
C 0.715 0.266 0.613
C 0.339 0.008 -0.884
N -1.361 -0.707 0.557
H 2.219 -0.347 -1.912
C 1.169 -1.420 2.582
H 3.885 2.346 -0.068
H 2.927 1.634 -1.355
SMILES: CC[C@H]1N[C@]2(OC(F)(F)F)[C@@H](F)[C@H](N)SC[C@@H]2[C@@]1(C(C)=O)P(C)C